# Calculated enthalpies of homolysis (isolated molecules, 298.15 K, ±2 kJ/mol)

## NCNS(=O)(=O)Cc1ccccc1

| bond | radicals formed | enthalpy of homolysis (kJ/mol) |
| --- | --- | --- |
| C-S | NCN[S](=O)=O + [CH2]c1ccccc1 | 265 |
| N-S | [NH]CN + O=[S](=O)Cc1ccccc1 | 317 |
| C-N | [NH2] + [CH2]NS(=O)(=O)Cc1ccccc1 | 361 |
| C-N | [CH2]N + [NH]S(=O)(=O)Cc1ccccc1 | 361 |
| C-H | NCNS(=O)(=O)[CH]c1ccccc1 + [H] | 388 |
| C-H | N[CH]NS(=O)(=O)Cc1ccccc1 + [H] | 394 |
| N-H | NC[N]S(=O)(=O)Cc1ccccc1 + [H] | 428 |
| N-H | [NH]CNS(=O)(=O)Cc1ccccc1 + [H] | 429 |
| C-C | [CH2]S(=O)(=O)NCN + [c]1ccccc1 | 451 |
| C-H | NCNS(=O)(=O)Cc1c[c]ccc1 + [H] | 473 |
| C-H | NCNS(=O)(=O)Cc1cc[c]cc1 + [H] | 473 |
| C-H | NCNS(=O)(=O)Cc1[c]cccc1 + [H] | 475 |

## NCS(=O)(=O)NCC(=O)O

| bond | radicals formed | enthalpy of homolysis (kJ/mol) |
| --- | --- | --- |
| C-S | [CH2]N + O=C(O)CN[S](=O)=O | 289 |
| N-S | NC[S](=O)=O + [NH]CC(=O)O | 301 |
| C-N | [NH]S(=O)(=O)CN + [CH2]C(=O)O | 350 |
| C-H | NCS(=O)(=O)N[CH]C(=O)O + [H] | 356 |
| C-C | [CH2]NS(=O)(=O)CN + O=[C]O | 365 |
| C-N | [NH2] + [CH2]S(=O)(=O)NCC(=O)O | 374 |
| C-H | N[CH]S(=O)(=O)NCC(=O)O + [H] | 385 |
| N-H | NCS(=O)(=O)[N]CC(=O)O + [H] | 432 |
| N-H | [NH]CS(=O)(=O)NCC(=O)O + [H] | 434 |
| C-O | NCS(=O)(=O)NC[C]=O + [OH] | 462 |
| O-H | NCS(=O)(=O)NCC([O])=O + [H] | 469 |